Dissociation curves, calculated (gas phase, molecules kept rigid in the shapes that they have in contact, zero with the same shapes far apart, machine-learned potential, ±0.4 kJ/mol)

NC(=O)[C@@H](O)S and c1cc[nH]c1, O···N:

distance (Å): interaction energy (kJ/mol)
2.52: -18.1
2.72: -33.3
2.92: -36.9
3.12: -34.9
3.32: -30.9
3.62: -24.0
3.92: -17.9
4.42: -10.7
4.92: -6.4
5.92: -2.5
6.92: -1.1
8.92: -0.3

c1ccncc1 and S=C=S, C···S:

3.25: -5.7
3.45: -11.0
3.65: -12.3
3.85: -11.7
4.05: -10.3
4.35: -8.0
4.65: -6.0
5.15: -3.5
5.65: -2.0
6.65: -0.8
7.65: -0.4
9.65: -0.1

O[C@@H]1CCN1 and c1ccncc1, H···N:

1.50: -13.4
1.70: -35.4
1.90: -40.2
2.10: -37.7
2.30: -32.4
2.60: -24.1
2.90: -17.3
3.40: -9.7
3.90: -5.5
4.90: -2.0
5.90: -0.8
7.90: -0.2

C=CBCC#N and c1ccsc1, B···C:

2.67: -12.2
2.87: -23.6
3.07: -26.2
3.27: -24.7
3.47: -21.7
3.77: -16.7
4.07: -12.4
4.57: -7.5
5.07: -4.6
6.07: -1.9
7.07: -0.9
9.07: -0.3

CC#N and Fc1ccccc1, C···C:

2.96: -8.7
3.16: -15.0
3.36: -16.4
3.56: -15.5
3.76: -13.7
4.06: -10.8
4.36: -8.3
4.86: -5.3
5.36: -3.4
6.36: -1.6
7.36: -0.9
9.36: -0.3

CO[C@@H](C)F and CC=O, C···O:

2.94: -9.4
3.14: -15.3
3.34: -16.7
3.54: -15.8
3.74: -14.1
4.04: -11.2
4.34: -8.6
4.84: -5.5
5.34: -3.6
6.34: -1.7
7.34: -0.9
9.34: -0.4